Heats of reaction (calculated, isolated molecules, 298.15 K, ±0.7 kcal/mol)

reaction	type	heat of reaction (kcal/mol)	Gibbs energy of reaction (kcal/mol)
CC(=O)NC=NC(=O)CNC(C)=O + chlorine (ClCl) ⇌ CC(=O)NCC(=O)N=CNC(=O)CCl + hydrogen chloride (Cl)	chlorination of a saturated carbon	-20.9	-20.3
CC(=O)NC=NC(=O)CNC(C)=O + chlorine (ClCl) ⇌ CC(=O)NC=NC(=O)C(Cl)NC(C)=O + hydrogen chloride (Cl)	chlorination of a saturated carbon	-26.4	-25.4
CC(=O)NC=NC(=O)CNC(C)=O + hydrogen ([H][H]) ⇌ CC(=O)NCNC(=O)CNC(C)=O	hydrogenation of the C=N bond	-28.6	-18.2
CC(=O)NC=NC(=O)CNC(C)=O + water (O) ⇌ CC(=O)NCC(=O)N=CN + acetic acid (CC(=O)O)	hydrolysis of the C(=O)-N bond	-2.4	-3.8
OCn1cnnn1 + chlorine (ClCl) ⇌ OC(Cl)n1cnnn1 + hydrogen chloride (Cl)	chlorination of a saturated carbon	-27.8	-27.0
OCn1cnnn1 ⇌ O=Cn1cnnn1 + hydrogen ([H][H])	loss of hydrogen from the alcohol	15.5	7.3
OCn1cnnn1 + nitric acid (O[N+](=O)[O-]) ⇌ O=[N+]([O-])c1nnnn1CO + water (O)	nitration of the aromatic ring with nitric acid	-18.1	-16.0
OCn1cnnn1 + chlorine (ClCl) ⇌ OCn1nnnc1Cl + hydrogen chloride (Cl)	chlorination of the aromatic ring	-24.6	-24.0
CCc1cccc(OCS)c1 + methane (C) ⇌ ethane (CC) + Cc1cccc(OCS)c1	exchange of groups with methane	2.7	1.4
CCc1cccc(OCS)c1 + chlorine (ClCl) ⇌ CC(Cl)c1cccc(OCS)c1 + hydrogen chloride (Cl)	chlorination of a saturated carbon	-30.6	-29.7
CCc1cccc(OCS)c1 + chlorine (ClCl) ⇌ CCc1cccc(OC(S)Cl)c1 + hydrogen chloride (Cl)	chlorination of a saturated carbon	-27.7	-27.0
CCc1cccc(OCS)c1 + nitric acid (O[N+](=O)[O-]) ⇌ CCc1cc(OCS)cc([N+](=O)[O-])c1 + water (O)	nitration of the aromatic ring with nitric acid	-31.0	-29.4
N#CCNCCl + water (O) ⇌ N#CCNCO + hydrogen chloride (Cl)	exchange of chlorine for hydroxyl	4.2	4.8
N#CCNCCl + chlorine (ClCl) ⇌ N#CCNC(Cl)Cl + hydrogen chloride (Cl)	chlorination of a saturated carbon	-25.3	-24.7
N#CCNCCl + chlorine (ClCl) ⇌ N#CC(Cl)NCCl + hydrogen chloride (Cl)	chlorination of a saturated carbon	-24.2	-23.8
N#CCNCCl + methane (C) ⇌ hydrogen cyanide (C#N) + CCNCCl	exchange of groups with methane	5.4	4.8